# Enthalpies of isomers (computed, isolated molecules, 298.15 K, from a machine-learned potential, ±0.3 kcal/mol)

## C8H14O2

isomer: relative enthalpy (kcal/mol)
CC[C@H]1C[C@H](O)CCC1=O: 0.0
CC(=O)CC(=O)C(C)(C)C: 1.1
CC(=O)[C@H]1CCC[C@@H]1CO: 5.0
C=CCC[C@H](C)OC(C)=O: 6.1
OC[C@H]1C[C@@H]2CCC[C@@H]2O1: 9.4
COC(=O)C/C=C/C(C)C: 10.2
C=C[C@H]1CC[C@H](CO)OC1: 24.6
C=C(C)COCCC(C)=O: 26.3
C=CCC[C@H](C=O)CCO: 28.2
O=C(CCCO)CC1CC1: 28.6
CO[C@H]1C[C@H]1/C=C/CCO: 54.0
CC#CCOCOCCC: 59.9

## C11H11NO3

CC(=O)O/C=C\c1cccc(C(N)=O)c1: 0.0
CC(=O)O/C=C/c1cccc(C(N)=O)c1: 0.5